Isomers (calculated, gas phase, 298.15 K)

C15H24N4 (±0.3 kcal/mol)

| isomer | ΔH relative to the lowest isomer listed (kcal/mol) |
| --- | --- |
| c1nnc2c(n1)C[C@H](CCC[C@H]1CCCNC1)CC2 | 0.9 |
| c1nnc2c(n1)C[C@H](CCC[C@@H]1CCCNC1)CC2 | 0.0 |

C11H18O2Si (±0.2 kcal/mol)

| isomer | ΔH relative to the lowest isomer listed (kcal/mol) |
| --- | --- |
| CC(=O)O[C@@H]1C=C[C@H]([Si](C)(C)C)C=C1 | 0.0 |
| CC(=O)O[C@@H]1C=C[C@@H]([Si](C)(C)C)C=C1 | 0.4 |

C7H11NO3 (±0.2 kcal/mol)

| isomer | ΔH relative to the lowest isomer listed (kcal/mol) |
| --- | --- |
| C=CO[C@H](N)/C=C\C(=O)OC | 1.3 |
| C=CO[C@H](N)/C=C/C(=O)OC | 0.0 |

C12H13N3 (±0.7 kcal/mol)

| isomer | ΔH relative to the lowest isomer listed (kcal/mol) |
| --- | --- |
| C#C[C@H]1CC[C@@H](/C=N/c2cncnc2)C1 | 60.6 |
| c1ccc(CCCc2cncnn2)cc1 | 30.0 |
| c1cc2nc3c(cc2cn1)NCCCC3 | 0.9 |
| c1ccc(CCCc2ncncn2)cc1 | 2.6 |
| C=Cc1cnc2ncncc2c1C(C)C | 18.5 |
| c1ncc2c3c(ccc2n1)CCNCC3 | 5.6 |
| c1ccc(CCCc2cnncn2)cc1 | 29.2 |
| c1ncc2c3c(cnc2n1)CCCCC3 | 0.0 |

C6H7FO3S (±0.5 kcal/mol)

| isomer | ΔH relative to the lowest isomer listed (kcal/mol) |
| --- | --- |
| C=C/C=C(\F)C(=O)S(C)(=O)=O | 12.3 |
| CS(=O)(=O)c1ccc(CF)o1 | 0.0 |

C12H12O4 (±0.3 kcal/mol)

| isomer | ΔH relative to the lowest isomer listed (kcal/mol) |
| --- | --- |
| Cc1ccc(CC(=O)/C=C(\O)C(=O)O)cc1 | 0.0 |
| Cc1ccc(CC(=O)/C=C(/O)C(=O)O)cc1 | 0.6 |

C4H5FO2 (±0.17 kcal/mol)

| isomer | ΔH relative to the lowest isomer listed (kcal/mol) |
| --- | --- |
| O=C[C@H](O)/C=C\F | 0.0 |
| O=C[C@H](O)/C=C/F | 0.4 |

C16H21N2OP (±0.3 kcal/mol)

| isomer | ΔH relative to the lowest isomer listed (kcal/mol) |
| --- | --- |
| CP(C)n1ccc([C@H](O)[C@@H]2CCCc3ncccc32)c1 | 1.2 |
| CP(C)n1ccc([C@H](O)[C@H]2CCCc3ncccc32)c1 | 0.0 |